## Calculated bond dissociation enthalpies (gas phase, 298.15 K, some bonds left out, ±0.5 kcal/mol)

### COC(C)(O)[N+](=O)[O-]

bond: radicals formed, bond dissociation enthalpy (kcal/mol)
C-H: [CH2]C(O)(OC)[N+](=O)[O-] + hydrogen atom ([H]), 104.2
C-H: [CH2]OC(C)(O)[N+](=O)[O-] + hydrogen atom ([H]), 99.6
C-O: CO[C](C)[N+](=O)[O-] + hydroxyl radical ([OH]), 97.8
C-O: methyl radical ([CH3]) + CC([O])(O)[N+](=O)[O-], 89.1
C-C: CO[C](O)[N+](=O)[O-] + methyl radical ([CH3]), 83.6
C-O: methoxy radical (C[O]) + C[C](O)[N+](=O)[O-], 79.5
C-N: CO[C](C)O + O=[N+][O-], 62.2

### COC(O)(C#N)CO

C-C: CO[C](O)CO + [C]#N, 113.9
O-H: COC([O])(C#N)CO + hydrogen atom ([H]), 111.3
O-H: COC(O)(C#N)C[O] + hydrogen atom ([H]), 107.7
C-H: [CH2]OC(O)(C#N)CO + hydrogen atom ([H]), 99.1
C-O: [CH2]C(O)(C#N)OC + hydroxyl radical ([OH]), 98.6
C-H: COC(O)(C#N)[CH]O + hydrogen atom ([H]), 98.6
C-O: CO[C](C#N)CO + hydroxyl radical ([OH]), 90.4
C-O: methyl radical ([CH3]) + N#CC([O])(O)CO, 89.9
C-O: methoxy radical (C[O]) + N#C[C](O)CO, 81.8
C-C: CO[C](O)C#N + [CH2]O, 80.9

### COC(O)(C=O)CF

C-F: [CH2]C(O)(C=O)OC + fluorine atom ([F]), 111.9
C-H: COC(O)([CH]F)C=O + hydrogen atom ([H]), 99.7
C-H: [CH2]OC(O)(C=O)CF + hydrogen atom ([H]), 97.6
C-H: COC(O)([C]=O)CF + hydrogen atom ([H]), 91.8
C-O: CO[C](C=O)CF + hydroxyl radical ([OH]), 86.6
C-O: methyl radical ([CH3]) + [O]C(O)(C=O)CF, 81.9
C-C: CO[C](O)CF + formyl radical ([CH]=O), 78.5
C-O: methoxy radical (C[O]) + O=C[C](O)CF, 72.0
C-C: CO[C](O)C=O + [CH2]F, 68.7

### COC(O)(CCF)SC

C-F: [CH2]CC(O)(OC)SC + fluorine atom ([F]), 113.8
C-H: COC(O)(C[CH]F)SC + hydrogen atom ([H]), 100.9
C-H: COC(O)([CH]CF)SC + hydrogen atom ([H]), 100.2
C-H: [CH2]OC(O)(CCF)SC + hydrogen atom ([H]), 99.0
C-O: CO[C](CCF)SC + hydroxyl radical ([OH]), 97.2
C-H: [CH2]SC(O)(CCF)OC + hydrogen atom ([H]), 93.4
C-C: [CH2]C(O)(OC)SC + [CH2]F, 93.2
C-C: CO[C](O)SC + [CH2]CF, 89.3
C-O: methoxy radical (C[O]) + CS[C](O)CCF, 87.1
C-S: COC(O)([S])CCF + methyl radical ([CH3]), 75.7
C-S: CO[C](O)CCF + C[S], 71.2

### COC(O)(CN)C(N)=O

N-H: COC(O)(CN)C([NH])=O + hydrogen atom ([H]), 115.6
O-H: COC([O])(CN)C(N)=O + hydrogen atom ([H]), 107.3
C-N: COC(O)([C]=O)CN + amino radical ([NH2]), 104.0
N-H: COC(O)(C[NH])C(N)=O + hydrogen atom ([H]), 103.3
C-H: [CH2]OC(O)(CN)C(N)=O + hydrogen atom ([H]), 97.7
C-O: CO[C](CN)C(N)=O + hydroxyl radical ([OH]), 96.8
C-H: COC(O)([CH]N)C(N)=O + hydrogen atom ([H]), 95.7
C-N: [CH2]C(O)(OC)C(N)=O + amino radical ([NH2]), 91.7
C-C: CO[C](O)CN + N[C]=O, 87.1
C-O: methoxy radical (C[O]) + NC[C](O)C(N)=O, 80.7
C-C: CO[C](O)C(N)=O + [CH2]N, 76.0

### COC(O)(CO)CS

O-H: COC([O])(CO)CS + hydrogen atom ([H]), 107.4
O-H: COC(O)(C[O])CS + hydrogen atom ([H]), 106.9
C-H: [CH2]OC(O)(CO)CS + hydrogen atom ([H]), 99.3
C-O: CO[C](CO)CS + hydroxyl radical ([OH]), 99.1
C-O: [CH2]C(O)(CS)OC + hydroxyl radical ([OH]), 95.9
C-H: COC(O)([CH]O)CS + hydrogen atom ([H]), 94.8
C-H: COC(O)([CH]S)CO + hydrogen atom ([H]), 93.3
C-O: methoxy radical (C[O]) + OC[C](O)CS, 89.5
S-H: COC(O)(CO)C[S] + hydrogen atom ([H]), 88.2
C-C: CO[C](O)CS + [CH2]O, 86.1
C-C: CO[C](O)CO + [CH2]S, 84.5
C-O: methyl radical ([CH3]) + [O]C(O)(CO)CS, 84.4
C-S: [CH2]C(O)(CO)OC + sulfanyl radical ([SH]), 76.0

### COC(O)(CO)P(C)C

O-H: COC(O)(C[O])P(C)C + hydrogen atom ([H]), 106.6
C-H: [CH2]P(C)C(O)(CO)OC + hydrogen atom ([H]), 98.9
C-H: [CH2]OC(O)(CO)P(C)C + hydrogen atom ([H]), 96.3
C-O: CO[C](CO)P(C)C + hydroxyl radical ([OH]), 94.5
C-O: [CH2]C(O)(OC)P(C)C + hydroxyl radical ([OH]), 93.9
C-H: COC(O)([CH]O)P(C)C + hydrogen atom ([H]), 93.1
C-O: methoxy radical (C[O]) + CP(C)[C](O)CO, 83.5
C-C: CO[C](O)P(C)C + [CH2]O, 81.3
C-P: COC(O)(CO)[P]C + methyl radical ([CH3]), 73.3
C-P: CO[C](O)CO + C[P]C, 66.7

### COC(O)(Cl)CF

C-F: [CH2]C(O)(Cl)OC + fluorine atom ([F]), 112.4
C-H: COC(O)(Cl)[CH]F + hydrogen atom ([H]), 101.3
C-H: [CH2]OC(O)(Cl)CF + hydrogen atom ([H]), 100.0
C-O: CO[C](Cl)CF + hydroxyl radical ([OH]), 99.6
C-O: methoxy radical (C[O]) + O[C](Cl)CF, 91.7
C-C: CO[C](O)Cl + [CH2]F, 89.9
C-Cl: CO[C](O)CF + chlorine atom ([Cl]), 84.1